Effects of one substituent (calculated, isolated molecules, 298.15 K, from a machine-learned potential, ±2 kJ/mol)

Addition of hydrogen cyanide to the carbonyl group with C#N

{"substituent": "methoxy", "molecule": "COC(CC=O)CCO", "product": "COC(CCO)CC(O)C#N", "reaction_enthalpy_kj_per_mol": -63}
{"substituent": "cyclobutyl", "molecule": "O=CCC(CCO)C1CCC1", "product": "N#CC(O)CC(CCO)C1CCC1", "reaction_enthalpy_kj_per_mol": -59}
{"substituent": "dimethylphosphino", "molecule": "CP(C)C(CC=O)CCO", "product": "CP(C)C(CCO)CC(O)C#N", "reaction_enthalpy_kj_per_mol": -55}
{"substituent": "aminomethyl", "molecule": "NCC(CC=O)CCO", "product": "N#CC(O)CC(CN)CCO", "reaction_enthalpy_kj_per_mol": -55}
{"substituent": "H", "molecule": "O=CCCCCO", "product": "N#CC(O)CCCCO", "reaction_enthalpy_kj_per_mol": -54}
{"substituent": "methyl", "molecule": "CC(CC=O)CCO", "product": "CC(CCO)CC(O)C#N", "reaction_enthalpy_kj_per_mol": -49}
{"substituent": "trifluoromethoxy", "molecule": "O=CCC(CCO)OC(F)(F)F", "product": "N#CC(O)CC(CCO)OC(F)(F)F", "reaction_enthalpy_kj_per_mol": -48}
{"substituent": "dihydroxyboryl", "molecule": "O=CCC(CCO)B(O)O", "product": "N#CC(O)CC(CCO)B(O)O", "reaction_enthalpy_kj_per_mol": -44}

Bond dissociation enthalpy

{"substituent": "H", "molecule": "Cc1ccccc1", "product": "Cc1c[c]ccc1 + [H]", "bond_dissociation_enthalpy_kj_per_mol": 470}
{"substituent": "phenyl", "molecule": "Cc1ccccc1-c1ccccc1", "product": "Cc1c[c]ccc1-c1ccccc1 + [H]", "bond_dissociation_enthalpy_kj_per_mol": 471}
{"substituent": "acetyl", "molecule": "CC(=O)c1ccccc1C", "product": "CC(=O)c1cc[c]cc1C + [H]", "bond_dissociation_enthalpy_kj_per_mol": 471}
{"substituent": "hydroxymethyl", "molecule": "Cc1ccccc1CO", "product": "Cc1c[c]ccc1CO + [H]", "bond_dissociation_enthalpy_kj_per_mol": 471}
{"substituent": "ethyl", "molecule": "CCc1ccccc1C", "product": "CCc1cc[c]cc1C + [H]", "bond_dissociation_enthalpy_kj_per_mol": 471}
{"substituent": "isopropyl", "molecule": "Cc1ccccc1C(C)C", "product": "Cc1c[c]ccc1C(C)C + [H]", "bond_dissociation_enthalpy_kj_per_mol": 471}
{"substituent": "dimethylamino", "molecule": "Cc1ccccc1N(C)C", "product": "Cc1c[c]ccc1N(C)C + [H]", "bond_dissociation_enthalpy_kj_per_mol": 473}
{"substituent": "bromo", "molecule": "Cc1ccccc1Br", "product": "Cc1c[c]ccc1Br + [H]", "bond_dissociation_enthalpy_kj_per_mol": 473}
{"substituent": "acetoxy", "molecule": "CC(=O)Oc1ccccc1C", "product": "CC(=O)Oc1cc[c]cc1C + [H]", "bond_dissociation_enthalpy_kj_per_mol": 473}
{"substituent": "acetamido", "molecule": "CC(=O)Nc1ccccc1C", "product": "CC(=O)Nc1cc[c]cc1C + [H]", "bond_dissociation_enthalpy_kj_per_mol": 474}
{"substituent": "methoxy", "molecule": "COc1ccccc1C", "product": "COc1cc[c]cc1C + [H]", "bond_dissociation_enthalpy_kj_per_mol": 475}
{"substituent": "hydroxy", "molecule": "Cc1ccccc1O", "product": "Cc1c[c]ccc1O + [H]", "bond_dissociation_enthalpy_kj_per_mol": 475}